Vibrations of O=C(Br)C(=O)C(F)F, C3HBrF2O2 (calculated, gas phase, harmonic)

Harmonic vibrations (cm^-1): 30, 64, 138, 178, 280, 309, 371, 424, 541, 563, 701, 787, 899, 1119, 1160, 1208, 1377, 1415, 1795, 1828, 3117
Zero-point energy: 109.5 kJ/mol
Entropy at 298.15 K (vibrations below 60 cm^-1 counted as 60): 385.7 J/(mol K)
Rotational constants (GHz): 3.256, 0.697, 0.619